Geometry (calculated, gas phase, Å, at the energy minimum)

25
C10H14O
H 1.720 -2.704 1.367
C 1.028 -0.324 -0.957
H 1.962 -0.595 -2.855
C 1.369 -1.769 0.954
C -2.505 1.020 1.668
H -2.702 0.691 2.694
O -1.467 1.977 1.640
H 1.229 0.983 -2.628
C -0.173 -0.567 -3.147
H 1.919 -2.275 -1.057
H 0.703 -1.002 2.849
C 0.351 0.396 1.262
H -0.316 -1.635 -2.988
H 0.417 2.312 2.223
H 0.109 1.565 -0.514
H -0.119 -0.384 -4.219
C 1.092 -0.083 -2.440
H -0.407 1.053 3.155
C 0.470 0.627 -0.108
C -0.255 1.457 2.147
H -2.262 0.145 1.060
C 0.799 -0.810 1.788
H -1.050 -0.052 -2.756
H -3.393 1.500 1.268
C 1.480 -1.527 -0.409

Structure: CCc1cccc(COC)c1

20
C8H11N
H -0.043 1.145 -2.311
C -0.217 1.560 -1.317
C -0.562 -1.620 1.556
H 1.032 3.303 -1.670
C -0.368 0.439 -0.325
H -1.147 2.127 -1.365
H 0.961 -0.875 -1.375
H 1.243 -3.154 -0.688
N 1.010 -2.947 0.269
H -1.725 1.511 0.949
C 0.933 2.495 -0.945
C 0.248 -1.786 0.431
C -1.172 0.593 0.804
C 0.334 -0.750 -0.500
H -0.638 -2.416 2.285
C -1.264 -0.436 1.734
H 1.875 1.949 -0.909
H 0.628 -3.755 0.732
H 0.766 2.935 0.037
H -1.894 -0.319 2.606

Structure: CCc1cccc(N)c1